Calculated isomers of C6H7NO4S (gas phase, 298.15 K, ±0.2 kcal/mol)

isomer	relative enthalpy (kcal/mol)
CS(=O)(=O)[C@@H]1C[C@@H](C#N)C(=O)O1	0.0
CS(=O)(=O)[C@@H]1C[C@H](C#N)C(=O)O1	3.1